# Tautomeric equilibria (calculated, gas phase, 298.15 K, machine-learned potential, ±0.02 eV)

tautomer A,tautomer B,ΔH (A to B) (eV),ΔG (A to B) (eV),B at equilibrium (%)
O=C(C=C(O)CCO)CB(O)O,O=C(CCO)CC(=O)CB(O)O,0.089,0.063,8
O=C(C=C(O)CCO)CB(O)O,O=C(CCO)CC(O)=CB(O)O,0.445,0.407,<1
O=C(C=C(O)CCO)CB(O)O,O=C(CB(O)O)CC(O)=CCO,0.517,0.508,<1
O=C(C=C(O)CCO)CB(O)O,OCC=C(O)C=C(O)CB(O)O,0.657,0.673,<1
CC(=O)NC1CCCC2CCC21,C=C(O)NC1CCCC2CCC21,1.093,1.133,<1
CC(=O)NC1CCCC2CCC21,CC(O)=NC1CCCC2CCC21,0.588,0.607,<1
COC(=O)C1COC(C(=O)OC)C1,COC(O)=C1COC(=C(O)OC)C1,2.358,2.274,<1
COC(=O)C1COC(C(=O)OC)C1,COC(=O)C1COC(=C(O)OC)C1,1.133,1.083,<1
COC(=O)C1COC(C(=O)OC)C1,COC(=O)C1CC(=C(O)OC)CO1,1.241,1.219,<1
C=Cc1cccc(OCC(=O)OC)c1,C=Cc1cccc(OC=C(O)OC)c1,1.061,1.060,<1
CC(C)c1ncccc1CN,CC(C)=C1NC=CC=C1CN,1.136,1.114,<1
COCCC(=O)F,COCC=C(O)F,0.898,0.922,<1
CC(=O)Nc1ncc(C(F)(F)F)cn1,C=C(O)Nc1ncc(C(F)(F)F)cn1,0.749,0.768,<1
CC(=O)Nc1ncc(C(F)(F)F)cn1,CC(=O)N=c1ncc(C(F)(F)F)c[nH]1,0.496,0.500,<1
CC(=O)Nc1ncc(C(F)(F)F)cn1,C=C(O)N=c1ncc(C(F)(F)F)c[nH]1,1.429,1.446,<1
CC(=O)Nc1ncc(C(F)(F)F)cn1,CC(O)=Nc1ncc(C(F)(F)F)cn1,0.358,0.365,<1
CC(=O)Oc1cccnc1C#N,C=C(O)Oc1cccnc1C#N,1.104,1.123,<1
O=C1CC(C(F)(F)F)C(=O)O1,O=C1OC(O)=CC1C(F)(F)F,0.856,0.845,<1
O=C1CC(C(F)(F)F)C(=O)O1,O=C1CC(C(F)(F)F)=C(O)O1,0.729,0.729,<1
CC(=O)Oc1ccc(C)cc1,C=C(O)Oc1ccc(C)cc1,1.049,1.070,<1
CC(=O)OCOC(C)=O,C=C(O)OCOC(C)=O,1.078,1.126,<1
CC(=O)OCOC(C)=O,C=C(O)OCOC(=C)O,2.211,2.269,<1